Calculated bond strengths (gas phase, 298.15 K, some bonds left out, ±0.02 eV)

NC(=O)c1cncnn1:

bond: radicals formed | bond dissociation enthalpy (eV)
C-H: NC(=O)c1cn[c]nn1 + [H] | 4.807
C-H: NC(=O)c1[c]ncnn1 + [H] | 4.698
C-N: [NH2] + O=[C]c1cncnn1 | 4.608
C-C: N[C]=O + [c]1cncnn1 | 4.344

NC(=O)c1cnnc2c(OC(=O)c3ccccc3)c(F)[nH]c12:

C-F: NC(=O)c1cnnc2c(OC(=O)c3ccccc3)[c][nH]c12 + [F] | 5.496
C-H: NC(=O)c1cnnc2c(OC(=O)c3[c]cccc3)c(F)[nH]c12 + [H] | 4.932
N-H: [NH]C(=O)c1cnnc2c(OC(=O)c3ccccc3)c(F)[nH]c12 + [H] | 4.904
C-H: NC(=O)c1cnnc2c(OC(=O)c3c[c]ccc3)c(F)[nH]c12 + [H] | 4.903
C-H: NC(=O)c1cnnc2c(OC(=O)c3cc[c]cc3)c(F)[nH]c12 + [H] | 4.891
C-C: NC(=O)c1cnnc2c(O[C]=O)c(F)[nH]c12 + [c]1ccccc1 | 4.708
C-H: NC(=O)c1[c]nnc2c(OC(=O)c3ccccc3)c(F)[nH]c12 + [H] | 4.640
C-C: N[C]=O + O=C(Oc1c(F)[nH]c2[c]cnnc12)c1ccccc1 | 4.494
C-O: NC(=O)c1cnnc2[c]c(F)[nH]c12 + [O]C(=O)c1ccccc1 | 4.489
C-N: [NH2] + O=[C]c1cnnc2c(OC(=O)c3ccccc3)c(F)[nH]c12 | 4.445
N-H: NC(=O)c1cnnc2c1[N]C(F)=C2OC(=O)c1ccccc1 + [H] | 3.703
C-O: NC(=O)c1cnnc2c([O])c(F)[nH]c12 + O=[C]c1ccccc1 | 3.044

NC(=O)c1cnnc2ccccc12:

C-H: NC(=O)c1cnnc2[c]cccc12 + [H] | 5.009
C-H: NC(=O)c1cnnc2c[c]ccc12 + [H] | 4.901
C-H: NC(=O)c1cnnc2cc[c]cc12 + [H] | 4.895
C-H: NC(=O)c1cnnc2ccc[c]c12 + [H] | 4.864
N-H: [NH]C(=O)c1cnnc2ccccc12 + [H] | 4.854
C-H: NC(=O)c1[c]nnc2ccccc12 + [H] | 4.706
C-N: [NH2] + O=[C]c1cnnc2ccccc12 | 4.291
C-C: N[C]=O + [c]1cnnc2ccccc12 | 4.216

NC(=O)c1cnncn1:

N-H: [NH]C(=O)c1cnncn1 + [H] | 5.102
C-H: NC(=O)c1[c]nncn1 + [H] | 4.835
C-H: NC(=O)c1cnn[c]n1 + [H] | 4.802
C-N: [NH2] + O=[C]c1cnncn1 | 4.602
C-C: N[C]=O + [c]1cnncn1 | 4.152

NC(=O)c1cnnnc1:

N-H: [NH]C(=O)c1cnnnc1 + [H] | 4.855
C-H: NC(=O)c1[c]nnnc1 + [H] | 4.549
C-N: [NH2] + O=[C]c1cnnnc1 | 4.366
C-C: N[C]=O + [c]1cnnnc1 | 4.194

NC(=O)c1cnon1:

C-H: NC(=O)c1[c]non1 + [H] | 5.262
N-H: [NH]C(=O)c1cnon1 + [H] | 5.058
C-C: N[C]=O + [c]1cnon1 | 4.683
C-N: [NH2] + O=[C]c1cnon1 | 4.535

NC(=O)c1cnsc1:

C-H: NC(=O)c1[c]snc1 + [H] | 5.049
N-H: [NH]C(=O)c1cnsc1 + [H] | 4.813
C-H: NC(=O)c1[c]nsc1 + [H] | 4.747
C-C: N[C]=O + [c]1cnsc1 | 4.497
C-N: [NH2] + O=[C]c1cnsc1 | 4.280

NC(=O)c1nc(C(O)OCB(O)O)ns1:

B-O: NC(=O)c1nc(C(O)OC[B]O)ns1 + [OH] | 6.611
O-H: NC(=O)c1nc(C(O)OCB([O])O)ns1 + [H] | 5.148
N-H: [NH]C(=O)c1nc(C(O)OCB(O)O)ns1 + [H] | 5.094
O-H: NC(=O)c1nc(C([O])OCB(O)O)ns1 + [H] | 4.760
C-C: NC(=O)c1n[c]ns1 + O[CH]OCB(O)O | 4.578
C-N: [NH2] + O=[C]c1nc(C(O)OCB(O)O)ns1 | 4.562
C-C: N[C]=O + OB(O)COC(O)c1n[c]sn1 | 4.457
C-B: [CH2]OC(O)c1nsc(C(N)=O)n1 + O[B]O | 4.412
C-H: NC(=O)c1nc(C(O)O[CH]B(O)O)ns1 + [H] | 3.894
C-O: NC(=O)c1nc([CH]OCB(O)O)ns1 + [OH] | 3.790
C-O: NC(=O)c1nc(C([O])O)ns1 + [CH2]B(O)O | 3.645
C-H: NC(=O)c1nc([C](O)OCB(O)O)ns1 + [H] | 3.644
C-O: NC(=O)c1nc([CH]O)ns1 + [O]CB(O)O | 3.143